Computed bond dissociation enthalpies (gas phase, 298.15 K, machine-learned potential, ±0.5 kcal/mol)

NNC1CCC(C=O)CCC1O

bond	radicals formed	bond dissociation enthalpy (kcal/mol)
N-N	[NH2] + [NH]C1CCC(C=O)CCC1O	65.4
C-N	[NH]N + O=CC1CC[CH]C(O)CC1	68.8
N-H	N[N]C1CCC(C=O)CCC1O + [H]	80.3
C-C	NNC1CC[CH]CCC1O + [CH]=O	80.5
N-H	[NH]NC1CCC(C=O)CCC1O + [H]	81.1
C-H	NNC1CC[C](C=O)CCC1O + [H]	84.3
C-H	NNC1CCC([C]=O)CCC1O + [H]	89.6
C-H	NNC1CCC(C=O)CC[C]1O + [H]	91.5
C-H	NN[C]1CCC(C=O)CCC1O + [H]	92.6
C-O	NNC1[CH]CCC(C=O)CC1 + [OH]	96.2
C-H	NNC1C[CH]C(C=O)CCC1O + [H]	96.6
C-H	NNC1CCC(C=O)[CH]CC1O + [H]	97.0
C-H	NNC1CCC(C=O)C[CH]C1O + [H]	98.3
C-H	NNC1[CH]CC(C=O)CCC1O + [H]	98.8
O-H	NNC1CCC(C=O)CCC1[O] + [H]	109.6

NNC1CCC1

bond	radicals formed	bond dissociation enthalpy (kcal/mol)
N-N	[NH2] + [NH]C1CCC1	63.6
C-N	[NH]N + [CH]1CCC1	69.2
N-H	N[N]C1CCC1 + [H]	79.1
N-H	[NH]NC1CCC1 + [H]	80.4
C-H	NN[C]1CCC1 + [H]	92.5
C-H	NNC1C[CH]C1 + [H]	99.7
C-H	NNC1[CH]CC1 + [H]	100.2